## Computed proton affinities of C#CCC(N)C#N (isolated molecules, 298.15 K, ±1.8 kJ/mol)

ion formed: atom; proton affinity (kJ/mol)
C#CCC([NH3+])C#N: N; 850.4
C#CCC(N)C#[NH+]: N; 795.9